# Effects of one substituent (computed, isolated molecules, 298.15 K, ±0.02 eV)

## Bond dissociation enthalpy

substituent	molecule	product	bond dissociation enthalpy (eV)
formyl	O=Cc1cc(F)ccn1	O=Cc1cc(F)[c]cn1 + [H]	5.040
phenyl	Fc1ccnc(-c2ccccc2)c1	Fc1[c]cnc(-c2ccccc2)c1 + [H]	5.041
carbamoyl	NC(=O)c1cc(F)ccn1	NC(=O)c1cc(F)[c]cn1 + [H]	5.050
trifluoromethyl	Fc1ccnc(C(F)(F)F)c1	Fc1[c]cnc(C(F)(F)F)c1 + [H]	5.052
carboxy	O=C(O)c1cc(F)ccn1	O=C(O)c1cc(F)[c]cn1 + [H]	5.067
acetamido	CC(=O)Nc1cc(F)ccn1	CC(=O)Nc1cc(F)[c]cn1 + [H]	5.067
amino	Nc1cc(F)ccn1	Nc1cc(F)[c]cn1 + [H]	5.074
methoxy	COc1cc(F)ccn1	COc1cc(F)[c]cn1 + [H]	5.076

## Deprotonation enthalpy

substituent	molecule	product	deprotonation enthalpy (eV)
methylsulfinyl	CS(=O)c1cc([Si](C)(C)C)n[nH]1	CS(=O)c1cc([Si](C)(C)C)n[n-]1	14.600
4-chlorophenyl	C[Si](C)(C)c1cc(-c2ccc(Cl)cc2)[nH]n1	C[Si](C)(C)c1cc(-c2ccc(Cl)cc2)[n-]n1	14.692
dihydroxyboryl	C[Si](C)(C)c1cc(B(O)O)[nH]n1	C[Si](C)(C)c1cc(B(O)O)[n-]n1	14.813
4-aminophenyl	C[Si](C)(C)c1cc(-c2ccc(N)cc2)[nH]n1	C[Si](C)(C)c1cc(-c2ccc(N)cc2)[n-]n1	14.980
cyclobutyl	C[Si](C)(C)c1cc(C2CCC2)[nH]n1	C[Si](C)(C)c1cc(C2CCC2)[n-]n1	15.095
cyclopropyl	C[Si](C)(C)c1cc(C2CC2)[nH]n1	C[Si](C)(C)c1cc(C2CC2)[n-]n1	15.132
H	C[Si](C)(C)c1cc[nH]n1	C[Si](C)(C)c1cc[n-]n1	15.179

## Hydration of the carbonyl group with O

substituent	molecule	product	reaction enthalpy (eV)
H	Nc1ccc(CC=O)cc1	Nc1ccc(CC(O)O)cc1	-0.373
hydroxymethyl	Nc1ccc(CC(=O)CO)cc1	Nc1ccc(CC(O)(O)CO)cc1	-0.333
allyl	C=CCC(=O)Cc1ccc(N)cc1	C=CCC(O)(O)Cc1ccc(N)cc1	-0.331
vinyl	C=CC(=O)Cc1ccc(N)cc1	C=CC(O)(O)Cc1ccc(N)cc1	-0.238
phenyl	Nc1ccc(CC(=O)c2ccccc2)cc1	Nc1ccc(CC(O)(O)c2ccccc2)cc1	-0.223
propynyl	CC#CC(=O)Cc1ccc(N)cc1	CC#CC(O)(O)Cc1ccc(N)cc1	-0.193